**Calculated proton affinities (isolated molecules, 298.15 K, ±2 kJ/mol)**

**CC1CCN(C2CC2)C1**

ion formed	atom	proton affinity (kJ/mol)
CC1CC[NH+](C2CC2)C1	N	967

**CC1CCN(C=O)C1**

ion formed	atom	proton affinity (kJ/mol)
CC1CCN(C=[OH+])C1	O	910

**CC1CCN(N(C)C)C1**

ion formed	atom	proton affinity (kJ/mol)
CC1CC[NH+](N(C)C)C1	N	972
CC1CCN([NH+](C)C)C1	N	963

**CC1CCN(N)C1**

ion formed	atom	proton affinity (kJ/mol)
CC1CC[NH+](N)C1	N	946
CC1CCN([NH3+])C1	N	906